## Bond dissociation enthalpies (computed, gas phase, 298.15 K, some bonds left out, machine-learned potential, ±0.6 kcal/mol)

### CS(=O)(=O)COC(=O)NCBr

bond,radicals formed,bond dissociation enthalpy (kcal/mol)
C-S,[CH3] + O=C(NCBr)OC[S](=O)=O,72.7
C-S,C[S](=O)=O + [CH2]OC(=O)NCBr,67.9
C-O,[CH2]S(C)(=O)=O + [O]C(=O)NCBr,89.9
C-O,CS(=O)(=O)C[O] + O=[C]NCBr,101.5
C-N,CS(=O)(=O)CO[C]=O + [NH]CBr,104.0
C-N,CS(=O)(=O)COC([NH])=O + [CH2]Br,98.0
C-Br,[CH2]NC(=O)OCS(C)(=O)=O + [Br],65.2
C-H,[CH2]S(=O)(=O)COC(=O)NCBr + [H],104.7
C-H,CS(=O)(=O)[CH]OC(=O)NCBr + [H],100.1
N-H,CS(=O)(=O)COC(=O)[N]CBr + [H],111.0
C-H,CS(=O)(=O)COC(=O)N[CH]Br + [H],97.4

### CCNc1nc(CC(=O)O)ncc1C(N)=O

bond,radicals formed,bond dissociation enthalpy (kcal/mol)
C-C,[CH3] + [CH2]Nc1nc(CC(=O)O)ncc1C(N)=O,83.2
C-N,[CH2]C + [NH]c1nc(CC(=O)O)ncc1C(N)=O,86.4
C-N,CC[NH] + NC(=O)c1[c]nc(CC(=O)O)nc1,109.3
C-C,CCNc1n[c]ncc1C(N)=O + [CH2]C(=O)O,97.8
C-C,[CH2]c1ncc(C(N)=O)c(NCC)n1 + O=[C]O,84.2
C-O,CCNc1nc(C[C]=O)ncc1C(N)=O + [OH],110.9
C-C,CCNc1[c]cnc(CC(=O)O)n1 + N[C]=O,106.5
C-N,CCNc1nc(CC(=O)O)ncc1[C]=O + [NH2],98.9
C-H,[CH2]CNc1nc(CC(=O)O)ncc1C(N)=O + [H],102.5
N-H,CC[N]c1nc(CC(=O)O)ncc1C(N)=O + [H],100.9
C-H,CCNc1nc([CH]C(=O)O)ncc1C(N)=O + [H],88.0
O-H,CCNc1nc(CC([O])=O)ncc1C(N)=O + [H],110.6
C-H,CCNc1nc(CC(=O)O)n[c]c1C(N)=O + [H],104.6
N-H,CCNc1nc(CC(=O)O)ncc1C([NH])=O + [H],111.5